Calculated bond lengths and angles (isolated molecules, atoms numbered as in the SMILES, hydrogens last)

**CC(C)(C)c1cccc(CB(O)O)c1**

| bond | length (Å) |
| --- | --- |
| C1-C2 | 1.533 |
| C2-C3 | 1.533 |
| C2-C4 | 1.526 |
| C2-C5 | 1.525 |
| C5:C6 | 1.394 |
| C6:C7 | 1.393 |
| C7:C8 | 1.387 |
| C8:C9 | 1.396 |
| C9-C10 | 1.502 |
| C10-B11 | 1.583 |
| B11-O12 | 1.361 |
| B11-O13 | 1.363 |
| C9:C14 | 1.394 |
| C14:C5 | 1.400 |

| angle | value (degrees) |
| --- | --- |
| C1-C2-C3 | 109.3 |
| C1-C2-C4 | 108.3 |
| C1-C2-C5 | 109.4 |
| C3-C2-C4 | 108.3 |
| C3-C2-C5 | 109.4 |
| C4-C2-C5 | 112.2 |
| C2-C5-C6 | 122.9 |
| C2-C5-C14 | 119.4 |
| C6-C5-C14 | 117.7 |
| C5-C6-C7 | 120.6 |
| C6-C7-C8 | 120.7 |
| C7-C8-C9 | 120.1 |
| C8-C9-C10 | 121.2 |
| C8-C9-C14 | 118.3 |

**CC(=O)NCOc1cccc(O)c1**

| bond | length (Å) |
| --- | --- |
| C1-C2 | 1.507 |
| C2=O3 | 1.219 |
| C2-N4 | 1.364 |
| N4-C5 | 1.437 |
| C5-O6 | 1.410 |
| O6-C7 | 1.371 |
| C7:C8 | 1.392 |
| C8:C9 | 1.387 |
| C9:C10 | 1.391 |
| C10:C11 | 1.387 |
| C11-O12 | 1.363 |
| C11:C13 | 1.394 |
| C13:C7 | 1.389 |

| angle | value (degrees) |
| --- | --- |
| C1-C2-O3 | 122.4 |
| C1-C2-N4 | 114.9 |
| O3-C2-N4 | 122.7 |
| C2-N4-C5 | 124.1 |
| N4-C5-O6 | 112.5 |
| C5-O6-C7 | 118.6 |
| O6-C7-C8 | 115.5 |
| O6-C7-C13 | 123.7 |
| C8-C7-C13 | 120.8 |
| C7-C8-C9 | 119.0 |
| C8-C9-C10 | 121.3 |
| C9-C10-C11 | 118.6 |
| C10-C11-O12 | 117.8 |
| C10-C11-C13 | 121.3 |

**COC(=O)c1cccc(NCOC(C)=O)c1**

| bond | length (Å) |
| --- | --- |
| C1-O2 | 1.431 |
| O2-C3 | 1.342 |
| C3=O4 | 1.207 |
| C3-C5 | 1.487 |
| C5:C6 | 1.391 |
| C6:C7 | 1.391 |
| C7:C8 | 1.386 |
| C8:C9 | 1.400 |
| C9-N10 | 1.396 |
| N10-C11 | 1.413 |
| C11-O12 | 1.452 |
| O12-C13 | 1.344 |
| C13-C14 | 1.498 |
| C13=O15 | 1.207 |
| C9:C16 | 1.393 |
| C16:C5 | 1.394 |

| angle | value (degrees) |
| --- | --- |
| C1-O2-C3 | 114.2 |
| O2-C3-O4 | 123.0 |
| O2-C3-C5 | 112.6 |
| O4-C3-C5 | 124.4 |
| C3-C5-C6 | 122.0 |
| C3-C5-C16 | 116.9 |
| C6-C5-C16 | 121.1 |
| C5-C6-C7 | 118.7 |
| C6-C7-C8 | 120.7 |
| C7-C8-C9 | 120.7 |
| C8-C9-N10 | 118.6 |
| C8-C9-C16 | 118.8 |
| N10-C9-C16 | 122.6 |
| C9-N10-C11 | 121.5 |

**C#CCCC(=O)C[C@@H](O)CO**

| bond | length (Å) |
| --- | --- |
| C1#C2 | 1.205 |
| C2-C3 | 1.461 |
| C3-C4 | 1.524 |
| C4-C5 | 1.509 |
| C5=O6 | 1.217 |
| C5-C7 | 1.509 |
| C7-C8 | 1.521 |
| C8-O9 | 1.418 |
| C8-C10 | 1.515 |
| C10-O11 | 1.414 |

| angle | value (degrees) |
| --- | --- |
| C1-C2-C3 | 178.6 |
| C2-C3-C4 | 111.5 |
| C3-C4-C5 | 112.8 |
| C4-C5-O6 | 121.4 |
| C4-C5-C7 | 116.5 |
| O6-C5-C7 | 122.1 |
| C5-C7-C8 | 113.6 |
| C7-C8-O9 | 111.3 |
| C7-C8-C10 | 111.7 |
| O9-C8-C10 | 105.5 |
| C8-C10-O11 | 111.3 |